Electron affinities of radicals (computed, isolated molecules, 298.15 K, ±0.6 kcal/mol):

| radical | anion | electron affinity (kcal/mol) |
| --- | --- | --- |
| O=C(CO)[C](O)Cc1ccccc1 | O=C(CO)[C-](O)Cc1ccccc1 | 41.8 |
| O=C([CH]O)C(O)Cc1ccccc1 | O=C([CH-]O)C(O)Cc1ccccc1 | 45.0 |
| O=C([CH]O)C(O)CF | O=C([CH-]O)C(O)CF | 45.8 |
| O=C(CO)[C](O)CF | O=C(CO)[C-](O)CF | 50.9 |
| O=C([CH]O)C(O)c1ccc(C(F)(F)F)cc1 | O=C([CH-]O)C(O)c1ccc(C(F)(F)F)cc1 | 51.1 |
| O=C(CO)[C](O)OC(F)(F)F | O=C(CO)[C-](O)OC(F)(F)F | 51.5 |
| O=C([CH]O)C(O)OC(F)(F)F | O=C([CH-]O)C(O)OC(F)(F)F | 55.7 |
| O=C(CO)[C](O)c1ccc(C(F)(F)F)cc1 | O=C(CO)[C-](O)c1ccc(C(F)(F)F)cc1 | 57.7 |
| [O]CC(=O)C(O)Cc1ccccc1 | O=C(C[O-])C(O)Cc1ccccc1 | 65.8 |
| [O]C(Cc1ccccc1)C(=O)CO | O=C(CO)C([O-])Cc1ccccc1 | 66.5 |
| [O]CC(=O)C(O)c1ccc(C(F)(F)F)cc1 | O=C(C[O-])C(O)c1ccc(C(F)(F)F)cc1 | 72.5 |
| [O]C(CF)C(=O)CO | O=C(CO)C([O-])CF | 74.3 |
| [O]C(C(=O)CO)c1ccc(C(F)(F)F)cc1 | O=C(CO)C([O-])c1ccc(C(F)(F)F)cc1 | 80.1 |